## Enthalpies of homolysis, computed (gas phase, 298.15 K, ±2 kJ/mol)

### N#Cc1cccc2ccc(C=O)cc12

{"bond": "C-C", "radicals_formed": "[C]#N + O=Cc1ccc2ccc[c]c2c1", "enthalpy_of_homolysis_kj_per_mol": 560.6}
{"bond": "C-H", "radicals_formed": "N#Cc1cccc2c[c]c(C=O)cc12 + [H]", "enthalpy_of_homolysis_kj_per_mol": 482.1}
{"bond": "C-H", "radicals_formed": "N#Cc1cccc2ccc(C=O)[c]c12 + [H]", "enthalpy_of_homolysis_kj_per_mol": 480.7}
{"bond": "C-H", "radicals_formed": "N#Cc1[c]ccc2ccc(C=O)cc12 + [H]", "enthalpy_of_homolysis_kj_per_mol": 480.0}
{"bond": "C-H", "radicals_formed": "N#Cc1c[c]cc2ccc(C=O)cc12 + [H]", "enthalpy_of_homolysis_kj_per_mol": 475.6}
{"bond": "C-H", "radicals_formed": "N#Cc1cc[c]c2ccc(C=O)cc12 + [H]", "enthalpy_of_homolysis_kj_per_mol": 475.4}
{"bond": "C-H", "radicals_formed": "N#Cc1cccc2[c]cc(C=O)cc12 + [H]", "enthalpy_of_homolysis_kj_per_mol": 474.9}
{"bond": "C-C", "radicals_formed": "N#Cc1cccc2cc[c]cc12 + [CH]=O", "enthalpy_of_homolysis_kj_per_mol": 415.3}
{"bond": "C-H", "radicals_formed": "N#Cc1cccc2ccc([C]=O)cc12 + [H]", "enthalpy_of_homolysis_kj_per_mol": 383.5}

### N#Cc1cccc2ccc(CO)cc12

{"bond": "C-C", "radicals_formed": "[C]#N + OCc1ccc2ccc[c]c2c1", "enthalpy_of_homolysis_kj_per_mol": 563.8}
{"bond": "C-H", "radicals_formed": "N#Cc1[c]ccc2ccc(CO)cc12 + [H]", "enthalpy_of_homolysis_kj_per_mol": 479.0}
{"bond": "C-H", "radicals_formed": "N#Cc1cccc2ccc(CO)[c]c12 + [H]", "enthalpy_of_homolysis_kj_per_mol": 478.0}
{"bond": "C-H", "radicals_formed": "N#Cc1cccc2c[c]c(CO)cc12 + [H]", "enthalpy_of_homolysis_kj_per_mol": 476.3}
{"bond": "C-H", "radicals_formed": "N#Cc1c[c]cc2ccc(CO)cc12 + [H]", "enthalpy_of_homolysis_kj_per_mol": 475.4}
{"bond": "C-H", "radicals_formed": "N#Cc1cc[c]c2ccc(CO)cc12 + [H]", "enthalpy_of_homolysis_kj_per_mol": 474.5}
{"bond": "C-H", "radicals_formed": "N#Cc1cccc2[c]cc(CO)cc12 + [H]", "enthalpy_of_homolysis_kj_per_mol": 474.2}
{"bond": "O-H", "radicals_formed": "N#Cc1cccc2ccc(C[O])cc12 + [H]", "enthalpy_of_homolysis_kj_per_mol": 441.5}
{"bond": "C-C", "radicals_formed": "N#Cc1cccc2cc[c]cc12 + [CH2]O", "enthalpy_of_homolysis_kj_per_mol": 418.8}
{"bond": "C-H", "radicals_formed": "N#Cc1cccc2ccc([CH]O)cc12 + [H]", "enthalpy_of_homolysis_kj_per_mol": 342.3}
{"bond": "C-O", "radicals_formed": "[CH2]c1ccc2cccc(C#N)c2c1 + [OH]", "enthalpy_of_homolysis_kj_per_mol": 336.9}

### N#Cc1cccc2ccc(F)cc12

{"bond": "C-C", "radicals_formed": "[C]#N + Fc1ccc2ccc[c]c2c1", "enthalpy_of_homolysis_kj_per_mol": 562.4}
{"bond": "C-F", "radicals_formed": "N#Cc1cccc2cc[c]cc12 + [F]", "enthalpy_of_homolysis_kj_per_mol": 528.9}
{"bond": "C-H", "radicals_formed": "N#Cc1cccc2ccc(F)[c]c12 + [H]", "enthalpy_of_homolysis_kj_per_mol": 490.1}
{"bond": "C-H", "radicals_formed": "N#Cc1cccc2c[c]c(F)cc12 + [H]", "enthalpy_of_homolysis_kj_per_mol": 483.3}
{"bond": "C-H", "radicals_formed": "N#Cc1[c]ccc2ccc(F)cc12 + [H]", "enthalpy_of_homolysis_kj_per_mol": 479.3}
{"bond": "C-H", "radicals_formed": "N#Cc1cccc2[c]cc(F)cc12 + [H]", "enthalpy_of_homolysis_kj_per_mol": 476.6}
{"bond": "C-H", "radicals_formed": "N#Cc1c[c]cc2ccc(F)cc12 + [H]", "enthalpy_of_homolysis_kj_per_mol": 476.3}
{"bond": "C-H", "radicals_formed": "N#Cc1cc[c]c2ccc(F)cc12 + [H]", "enthalpy_of_homolysis_kj_per_mol": 474.7}